**Torsional energies of Cc1ccc([C@H]2C=C[C@@H](F)C=C2)cc1, computed (gas phase, the rest relaxed at each angle, atoms numbered as in the SMILES, hydrogens last, machine-learned potential, ±0.1 kcal/mol)**

C4-C5-C6-C7 angle (degrees): torsional energy (kcal/mol)
- 0: 2.5
- 30: 4.6
- 60: 2.0
- 90: 0.5
- 120: 0.0
- 150: 0.6
- 180: 2.5
- 210: 4.5
- 240: 2.0
- 270: 0.5
- 300: 0.0
- 330: 0.7